## Computed geometry (gas phase, Å, at the energy minimum)

27
C14H11NS
C -0.005 4.614 -0.246
H -0.573 1.908 3.043
C 0.494 -1.298 0.259
H -1.391 -0.303 0.498
C 1.279 -0.349 1.141
C 0.145 2.302 -0.304
H -0.044 5.648 -0.541
C 0.470 -3.231 -1.202
C 0.471 0.318 2.209
C -0.867 -1.118 0.017
H 2.087 -0.913 1.608
C -1.604 -3.929 -2.306
H 2.204 -2.522 -0.174
C -0.892 -3.036 -1.439
C 0.012 2.498 1.053
S -0.136 4.182 1.401
C -1.560 -1.977 -0.826
N -2.178 -4.650 -3.007
H 0.228 3.564 -2.117
H -2.615 -1.832 -1.009
H 1.749 0.409 0.510
C 1.149 -2.366 -0.359
H 0.302 -0.257 3.112
C 0.139 3.513 -1.043
C -0.052 1.552 2.161
H 0.205 1.328 -0.763
H 0.983 -4.056 -1.675

Structure: N#Cc1ccc(C/C=C\c2cccs2)cc1

24
C7H12N2O3
C -0.494 -0.528 0.081
C -1.141 -1.619 -0.756
H -2.780 -2.787 -0.857
N -1.315 1.264 -1.447
H 2.381 1.933 1.197
C -0.102 0.641 -0.804
H 0.484 -1.923 1.394
H 2.417 -0.450 1.969
H -1.181 -0.176 0.852
C 1.516 -0.023 1.528
H -2.850 -1.581 0.359
C 0.631 1.733 -0.035
H 0.888 2.540 -0.719
N -2.293 -2.143 -0.258
O -2.417 1.017 -0.976
H 0.495 0.287 -1.643
H -0.041 2.139 0.726
O -1.108 2.009 -2.389
C 0.769 -1.095 0.744
H 1.411 -1.505 -0.038
H 2.571 0.818 -0.145
O -0.606 -2.035 -1.766
C 1.875 1.153 0.628
H 0.891 0.329 2.354

Structure: NC(=O)[C@H]1CCCC[C@@H]1[N+](=O)[O-]

31
C8H16N2O3S2
O -2.548 -1.415 3.135
O 0.027 -1.305 1.715
H 2.559 2.023 0.648
H 0.279 -1.397 -2.498
C 2.703 1.773 -0.404
O -2.544 -2.859 1.098
H 1.570 -1.753 -0.416
H -4.278 -0.241 1.804
H 1.233 0.373 1.745
H -1.837 -0.242 -0.867
C 1.484 -0.701 -0.129
H 1.310 -0.163 -2.705
S 3.088 0.012 -0.570
C -0.982 -0.739 -0.410
N 0.388 -0.399 -2.356
H -0.625 1.764 -1.359
H 0.037 1.688 0.268
H -4.274 -1.201 0.424
H 3.600 2.288 -0.745
H 1.681 1.984 -2.282
C 1.247 -0.657 1.375
H 2.030 -1.200 1.897
S -2.508 -1.575 1.720
H 1.321 3.244 -1.116
C 1.487 2.170 -1.224
C -1.070 -0.683 1.104
H -1.000 -1.793 -0.699
N -3.721 -0.666 1.078
C 0.233 1.428 -0.775
C 0.310 -0.096 -0.930
H -1.202 0.340 1.475

Structure: N[C@]12CCCS[C@H]1CO[C@H](S(N)(=O)=O)C2

31
C8H16N2O3S2
H -1.463 1.894 0.897
N 0.952 0.728 3.282
H 0.524 -2.896 -2.207
O -1.364 -0.029 1.650
H 1.320 0.770 -2.324
H 1.111 0.278 0.635
H 0.532 0.165 4.006
C 1.092 -2.539 -1.345
H 0.787 1.854 -0.107
H 2.487 -1.384 -2.494
S -0.007 -2.365 0.074
H 1.847 1.117 3.537
H 1.804 -3.315 -1.068
H -2.797 0.021 0.166
O -1.132 2.089 3.643
C -1.064 -1.028 -0.550
C -0.278 0.211 -1.020
O 0.774 2.986 2.314
C 1.792 -1.230 -1.666
N -1.266 1.133 -1.598
H -1.643 -1.418 -1.394
H -1.653 0.736 -2.446
C 0.792 -0.150 -2.060
C -0.730 1.158 1.246
C -2.034 -0.651 0.564
H -0.807 1.996 -1.868
H -2.509 -1.538 0.978
C 0.338 0.907 0.196
S -0.055 1.897 2.729
H 0.267 -0.480 -2.963
H 2.383 -0.916 -0.804

Structure: N[C@]12CCCS[C@H]1CO[C@@H](S(N)(=O)=O)C2

31
C8H16N2O3S2
H 0.945 -0.533 2.582
H -0.633 -2.458 2.504
H 2.206 1.518 -4.011
C -0.047 -0.408 2.139
H -2.828 -0.333 2.386
H -1.043 -1.342 3.794
H 0.006 -2.477 0.285
H 1.517 -1.930 0.597
H -2.107 0.151 -2.001
O 1.469 3.335 -1.301
S 2.018 2.159 -1.888
H 0.831 2.461 -3.741
C 1.019 0.672 0.151
O 3.377 1.777 -1.681
H -0.777 -1.034 -1.984
H -3.077 -2.070 2.558
C 0.097 -0.460 0.612
S -2.460 -1.534 0.352
H 0.674 1.627 0.552
H -0.395 0.589 2.425
C -1.003 -1.451 2.709
C 1.023 0.760 -1.364
C -1.273 -0.226 -0.045
H 2.035 0.497 0.512
N 1.796 2.284 -3.498
N 0.652 -1.717 0.114
H 1.482 -0.129 -1.807
C -2.411 -1.313 2.148
H -1.676 0.714 0.340
O -0.269 0.972 -1.886
C -1.147 -0.100 -1.554

Structure: N[C@]12CCCS[C@@H]1CO[C@@H](S(N)(=O)=O)C2

39
C14H22NPS
S -1.861 -1.019 0.575
H 0.729 1.819 0.765
H -1.271 -0.267 4.377
H 2.753 -2.286 -1.057
C 2.597 0.362 2.936
C -1.896 0.752 -3.503
H -1.235 1.570 -3.217
H -1.176 1.681 -0.142
C 2.244 -0.240 -1.552
H -0.241 -2.518 2.569
H 3.302 0.619 3.687
H 1.745 1.873 -1.509
C 1.926 1.054 -0.814
H 2.791 1.321 -0.202
N -0.554 1.061 -0.641
H 0.475 -2.005 -0.229
C 2.504 -1.354 -0.548
H -1.319 -0.021 -4.009
H -0.589 -0.828 -1.467
H 1.417 -0.511 -2.214
H -4.366 1.810 -1.934
H -0.849 0.468 2.181
C -0.943 -1.257 4.089
C 1.295 -1.583 0.351
P -2.742 0.033 -2.040
C -3.489 1.556 -1.339
C 0.812 -0.294 1.055
C 0.711 0.948 0.107
C -0.558 -0.494 1.753
C -0.552 -1.518 2.844
H 1.540 -2.317 1.120
C 1.793 0.059 2.088
H 3.116 -0.093 -2.190
H -0.943 -2.024 4.850
H 3.368 -1.084 0.066
C -1.260 -0.155 -0.934
H -2.650 1.117 -4.200
H -2.805 2.406 -1.355
H -3.819 1.363 -0.319

Structure: C#C[C@]12CCCC[C@H]1N[C@H](P(C)C)S[C@H]2C=C